# Computed isomers of C8H13NO4 (isolated molecules, 298.15 K, machine-learned potential, ±0.01 eV)

{"isomer": "CC(=O)N[C@H]1CO[C@H](OC(C)=O)C1", "relative_enthalpy_ev": 0.043}
{"isomer": "CC(=O)N[C@H]1CO[C@@H](OC(C)=O)C1", "relative_enthalpy_ev": 0.000}